**Reaction energies (calculated, gas phase, 298.15 K, machine-learned potential, ±0.6 kcal/mol)**

reaction                                                                        ΔH (kcal/mol)  ΔG (kcal/mol)
CSC1CC(CCO)CO1 ⇌ C=CC1COC(SC)C1 + water (O)                                     7.8            -3.1
CSC1CC(CCCl)CO1 ⇌ C=CC1COC(SC)C1 + hydrogen chloride (Cl)                       13.7           3.3
CCOC(=O)C(N)(Cl)Cl + hydrogen chloride (Cl) ⇌ CCOC(=O)C(N)Cl + chlorine (ClCl)  23.9           23.0
CC(N)Cl + CCOC=O ⇌ CCOC(=O)C(N)Cl + methane (C)                                 -4.4           -2.3
ammonia (N) + O=C(O)C[SiH3] ⇌ NC(=O)C[SiH3] + water (O)                         -1.1           -1.4
CC[SiH3] + formamide (NC=O) ⇌ NC(=O)C[SiH3] + methane (C)                       -10.0          -7.9